Calculated conformers (isolated molecules, atoms numbered as in the SMILES, hydrogens last, ±0.4 kJ/mol)

Cc1ccc([C@](O)(C#N)Cc2ccncc2)cc1:

conformer	shape	energy above the lowest (kJ/mol)
1	C4-C5-C6-O7 -40°; C5-C6-O7-H24 -54°; C5-C6-C10-C11 57°; C6-C10-C11-C12 86°	0.00
2	C4-C5-C6-O7 143°; C5-C6-O7-H24 -54°; C5-C6-C10-C11 59°; C6-C10-C11-C12 -90°	0.10
3	C4-C5-C6-O7 155°; C5-C6-O7-H24 -53°; C5-C6-C10-C11 -56°; C6-C10-C11-C12 -82°	2.13
4	C4-C5-C6-O7 -26°; C5-C6-O7-H24 173°; C5-C6-C10-C11 -175°; C6-C10-C11-C12 -86°	3.74

O=C(O)c1cc2nccnc2cn1:

conformer	shape	energy above the lowest (kJ/mol)
1	O1-C2-O3-H14 180°; O1-C2-C4-C5 0°; hydrogen bond O3-H···N13 1.98 Å	0.00
2	O1-C2-O3-H14 0°; O1-C2-C4-C5 0°	13.49
3	O1-C2-O3-H14 0°; O1-C2-C4-C5 -179°	17.41